# Calculated enthalpies of homolysis of CC(C)C1CCCCS1 (isolated molecules, 298.15 K, ±2 kJ/mol)

| bond | radicals formed | enthalpy of homolysis (kJ/mol) |
| --- | --- | --- |
| C-H | [CH2]C(C)C1CCCCS1 + hydrogen atom ([H]) | 425 |
| C-H | CC(C)C1C[CH]CCS1 + hydrogen atom ([H]) | 415 |
| C-H | CC(C)C1CC[CH]CS1 + hydrogen atom ([H]) | 412 |
| C-H | CC(C)C1[CH]CCCS1 + hydrogen atom ([H]) | 406 |
| C-H | C[C](C)C1CCCCS1 + hydrogen atom ([H]) | 399 |
| C-H | CC(C)C1CCC[CH]S1 + hydrogen atom ([H]) | 390 |
| C-H | CC(C)[C]1CCCCS1 + hydrogen atom ([H]) | 385 |
| C-C | methyl radical ([CH3]) + C[CH]C1CCCCS1 | 362 |
| C-C | isopropyl radical (C[CH]C) + [CH]1CCCCS1 | 337 |